**Conformers, computed (gas phase, atoms numbered as in the SMILES, hydrogens last, from a machine-learned potential, ±0.1 kcal/mol)**

CO[C@@]1(C=O)S[C@H]1/C=C\Cc1cccc2ccccc12

conformer  shape                                                                                             ΔE (kcal/mol)
1          C1-O2-C3-C4 -69°; O2-C3-C4-O5 8°; S6-C7-C8-C9 163°; C8-C9-C10-C11 23°; C9-C10-C11-C12 -111°       0.00
2          C1-O2-C3-C4 68°; O2-C3-C4-O5 6°; S6-C7-C8-C9 -142°; C8-C9-C10-C11 -17°; C9-C10-C11-C12 110°       0.87
3          C1-O2-C3-C4 68°; O2-C3-C4-O5 5°; S6-C7-C8-C9 -134°; C8-C9-C10-C11 -127°; C9-C10-C11-C12 100°      2.90
4          C1-O2-C3-C4 -79°; O2-C3-C4-O5 -163°; S6-C7-C8-C9 -130°; C8-C9-C10-C11 -167°; C9-C10-C11-C12 108°  2.90

O=C1[C@@H](Cl)CC[C@@H]1c1ccncc1

conformer  shape              ΔE (kcal/mol)
1          C6-C7-C8-C9 -8°    0.00
2          C6-C7-C8-C9 -178°  0.17
3          C6-C7-C8-C9 65°    0.77

C=C(C)C[C@@](O)(C#N)C(=O)O

conformer  shape                                                                                                                            ΔE (kcal/mol)
1          C1-C2-C4-C5 98°; C2-C4-C5-O6 64°; C4-C5-O6-H19 -133°; C4-C5-C9-O10 124°; C5-C9-O11-H20 -179°; hydrogen bond O6-H···O10 2.03 Å    0.00
2          C1-C2-C4-C5 -98°; C2-C4-C5-O6 -59°; C4-C5-O6-H19 -135°; C4-C5-C9-O10 125°; C5-C9-O11-H20 -178°; hydrogen bond O6-H···O10 2.04 Å  0.80
3          C1-C2-C4-C5 93°; C2-C4-C5-O6 -53°; C4-C5-O6-H19 35°; C4-C5-C9-O10 -65°; C5-C9-O11-H20 4°; hydrogen bond O11-H···O6 1.90 Å        0.94
4          C1-C2-C4-C5 -15°; C2-C4-C5-O6 70°; C4-C5-O6-H19 -146°; C4-C5-C9-O10 134°; C5-C9-O11-H20 -178°; hydrogen bond O6-H···O10 2.11 Å   1.31
5          C1-C2-C4-C5 121°; C2-C4-C5-O6 -47°; C4-C5-O6-H19 -132°; C4-C5-C9-O10 124°; C5-C9-O11-H20 -179°; hydrogen bond O6-H···O10 2.05 Å  1.38

CN(CCCCO)[C@@H]1C[C@@H](Cl)C[C@@H]1CC[C@H]1CC[C@@H](P(C)C)NC1

conformer  shape                                                                                                                                                              ΔE (kcal/mol)
1          C1-N2-C3-C4 -66°; N2-C3-C4-C5 -69°; C3-C4-C5-C6 75°; C4-C5-C6-O7 -75°; C5-C6-O7-H36 52°; hydrogen bond O7-H···N2 1.80 Å                                            0.00
2          C1-N2-C3-C4 143°; N2-C3-C4-C5 -175°; C3-C4-C5-C6 -176°; C4-C5-C6-O7 -61°; C5-C6-O7-H36 -66°; hydrogen bond N23-H···O7 2.20 Å                                       1.62
3          C1-N2-C3-C4 172°; N2-C3-C4-C5 -48°; C3-C4-C5-C6 -48°; C4-C5-C6-O7 81°; C5-C6-O7-H36 -22°; C15 on C16 equatorial; P20 on C19 axial; hydrogen bond O7-H···N2 1.89 Å  3.37
4          C1-N2-C3-C4 -56°; N2-C3-C4-C5 -174°; C3-C4-C5-C6 -174°; C4-C5-C6-O7 62°; C5-C6-O7-H36 67°; C15 on C16 equatorial; P20 on C19 axial                                 4.03
5          C1-N2-C3-C4 75°; N2-C3-C4-C5 57°; C3-C4-C5-C6 -89°; C4-C5-C6-O7 176°; C5-C6-O7-H36 61°; C15 on C16 equatorial; P20 on C19 axial                                    5.26

CN(CCCCO)[C@@H]1C[C@@H](Cl)C[C@H]1CC[C@H]1CC[C@H](P(C)C)NC1

conformer  shape                                                                                                                                      ΔE (kcal/mol)
1          C1-N2-C3-C4 -67°; N2-C3-C4-C5 -49°; C3-C4-C5-C6 -58°; C4-C5-C6-O7 -173°; C5-C6-O7-H36 -175°; C15 on C16 equatorial; P20 on C19 equatorial  0.00
2          C1-N2-C3-C4 -67°; N2-C3-C4-C5 -170°; C3-C4-C5-C6 -177°; C4-C5-C6-O7 -64°; C5-C6-O7-H36 66°; C15 on C16 equatorial; P20 on C19 equatorial   0.56
3          C1-N2-C3-C4 -155°; N2-C3-C4-C5 55°; C3-C4-C5-C6 -174°; C4-C5-C6-O7 66°; C5-C6-O7-H36 -79°; C15 on C16 equatorial; P20 on C19 equatorial    0.88
4          C1-N2-C3-C4 -75°; N2-C3-C4-C5 -60°; C3-C4-C5-C6 176°; C4-C5-C6-O7 -63°; C5-C6-O7-H36 -64°; C15 on C16 equatorial; P20 on C19 equatorial    1.10
5          C1-N2-C3-C4 80°; N2-C3-C4-C5 172°; C3-C4-C5-C6 61°; C4-C5-C6-O7 54°; C5-C6-O7-H36 62°; C15 on C16 equatorial; P20 on C19 equatorial        2.26

C=C[C@@H](C=O)C[C@H](O)C=C

conformer  shape                                                                                       ΔE (kcal/mol)
1          C1-C2-C3-C4 109°; C2-C3-C4-O5 111°; C2-C3-C6-C7 175°; C3-C6-C7-O8 -54°; C6-C7-O8-H19 -175°  0.00
2          C1-C2-C3-C4 108°; C2-C3-C4-O5 111°; C2-C3-C6-C7 172°; C3-C6-C7-O8 -60°; C6-C7-O8-H19 -180°  0.20
3          C1-C2-C3-C4 105°; C2-C3-C4-O5 122°; C2-C3-C6-C7 63°; C3-C6-C7-O8 -176°; C6-C7-O8-H19 -176°  0.64
4          C1-C2-C3-C4 107°; C2-C3-C4-O5 113°; C2-C3-C6-C7 168°; C3-C6-C7-O8 -59°; C6-C7-O8-H19 -69°   0.78
5          C1-C2-C3-C4 -120°; C2-C3-C4-O5 121°; C2-C3-C6-C7 169°; C3-C6-C7-O8 -60°; C6-C7-O8-H19 179°  0.96